**Computed conformers (isolated molecules, atoms numbered as in the SMILES, hydrogens last, ±0.1 kcal/mol)**

COCCN(C)[N+](=O)[O-]:

conformer: shape, ΔE (kcal/mol)
- 1: C1-O2-C3-C4 176°; O2-C3-C4-N5 -64°; C3-C4-N5-C6 79°; C4-N5-N7-O8 -17°, 0.00
- 2: C1-O2-C3-C4 -79°; O2-C3-C4-N5 -60°; C3-C4-N5-C6 78°; C4-N5-N7-O8 164°, 1.82
- 3: C1-O2-C3-C4 -176°; O2-C3-C4-N5 -175°; C3-C4-N5-C6 74°; C4-N5-N7-O8 -19°, 1.97
- 4: C1-O2-C3-C4 -178°; O2-C3-C4-N5 55°; C3-C4-N5-C6 51°; C4-N5-N7-O8 154°, 2.07

C/N=C(/CCC(=O)O)c1ccc([N+](=O)[O-])cc1:

- 1: N2-C3-C4-C5 29°; C3-C4-C5-C6 66°; C4-C5-C6-O7 9°; C5-C6-O8-H25 -179°; N2-C3-C9-C10 -115°, 0.00
- 2: N2-C3-C4-C5 -10°; C3-C4-C5-C6 79°; C4-C5-C6-O7 109°; C5-C6-O8-H25 5°; N2-C3-C9-C10 113°; hydrogen bond O8-H···N2 1.80 Å, 1.61
- 3: N2-C3-C4-C5 111°; C3-C4-C5-C6 -60°; C4-C5-C6-O7 95°; C5-C6-O8-H25 176°; N2-C3-C9-C10 111°, 2.01

CS(=O)(=O)C1CCN(C2CC2)CC1:

- 1: C1-S2-C5-C6 -61°; C7-N8-C9-C10 -153°; S2 on C5 equatorial; C9 on N8 equatorial, 0.00
- 2: C1-S2-C5-C6 -63°; C7-N8-C9-C10 27°; S2 on C5 equatorial; C9 on N8 equatorial, 4.30
- 3: C1-S2-C5-C6 175°; C7-N8-C9-C10 24°; S2 on C5 equatorial; C9 on N8 equatorial, 4.46
- 4: C1-S2-C5-C6 178°; C7-N8-C9-C10 -84°, 5.22
- 5: C1-S2-C5-C6 -58°; C7-N8-C9-C10 -83°, 6.20

C(#CN1CC[C@@H]2CCCCC[C@@H]21)c1ccc2c(c1)CC2:

- 1: differs in other angles, 0.00
- 2: differs in other angles, 1.91
- 3: differs in other angles, 2.12
- 4: differs in other angles, 2.26
- 5: differs in other angles, 2.95